## Computed reaction enthalpies from bond strengths (isolated molecules, 298.15 K, bond dissociation enthalpies in kcal/mol, from a machine-learned potential, ±0.5 kcal/mol)

OCCOc1ncn[nH]1 + [H][H] → CO + COc1ncn[nH]1: ΔH -2.8 kcal/mol
  broken: C-C in OCCOc1ncn[nH]1 88.9, H-H in [H][H] 104.1
  formed: C-H in CO 96.0, C-H in COc1ncn[nH]1 99.8

C#Cc1ccc(Cc2ccccc2)s1 + C → Cc1ccccc1 + C#Cc1ccc(C)s1: ΔH 2.5 kcal/mol
  broken: C-C in C#Cc1ccc(Cc2ccccc2)s1 86.5, C-H in C 104.7
  formed: C-C in Cc1ccccc1 103.0, C-H in C#Cc1ccc(C)s1 85.7